Calculated positions (Å) and forces (eV/Å, ±0.009), distorted molecules. Atoms in the order of the SMILES, hydrogens last

O=[N+]([O-])/C=C/C=N\Oc1ccccc1:

Energy above the relaxed shape: 2.40 eV

atom,x (Å),y (Å),z (Å),Fx (eV/Å),Fy (eV/Å),Fz (eV/Å)
O1,1.04,5.89,-0.67,1.72,7.08,-1.99
N2,0.63,4.92,-0.24,-1.14,-7.81,4.18
O3,0.22,4.67,0.95,0.32,1.07,-2.45
C4,0.90,3.76,-1.11,-2.39,-2.32,2.56
C5,0.54,2.51,-0.68,1.61,1.68,-0.82
C6,0.79,1.35,-1.46,0.76,1.00,-4.61
N7,0.52,0.12,-1.26,0.26,-0.46,-0.06
O8,0.07,-0.06,0.01,-0.84,-0.29,1.02
C9,-0.32,-1.35,0.26,0.94,-2.02,1.33
C10,-0.03,-2.44,-0.55,-1.03,-0.72,-0.45
C11,-0.41,-3.80,-0.15,-0.72,5.08,4.45
C12,-0.93,-3.93,1.19,1.19,2.83,-3.56
C13,-1.14,-2.73,1.96,-2.85,-12.03,4.78
C14,-0.78,-1.62,1.60,2.29,11.33,-3.86
H15,1.25,4.03,-2.04,0.68,0.43,-1.67
H16,0.26,2.31,0.29,-0.92,0.29,1.83
H17,1.12,1.54,-2.55,-0.36,-0.44,1.92
H18,0.35,-2.22,-1.55,0.03,-0.36,0.26
H19,-0.29,-4.54,-0.80,0.48,-2.72,-2.00
H20,-1.17,-4.87,1.51,-0.73,-1.98,1.07
H21,-1.52,-2.95,3.02,0.50,0.72,-1.66
H22,-0.93,-0.74,2.24,0.21,-0.36,-0.29

COc1ccc(CC(=O)CC2CC2)cc1:

Energy above the relaxed shape: 0.38 eV

atom,x (Å),y (Å),z (Å),Fx (eV/Å),Fy (eV/Å),Fz (eV/Å)
C1,0.80,-0.98,4.25,0.02,0.00,0.00
O2,0.39,-1.82,3.19,-0.01,-0.02,-0.01
C3,-0.26,-1.23,2.15,-0.06,0.15,-0.06
C4,-0.64,-2.07,1.11,-1.30,6.23,-0.40
C5,-1.30,-1.55,0.01,-0.02,0.13,0.00
C6,-1.60,-0.19,-0.09,-0.01,0.00,0.00
C7,-2.27,0.39,-1.30,0.00,0.04,0.00
C8,-1.28,1.29,-2.03,0.00,0.02,0.01
O9,-1.41,2.49,-2.05,0.00,-0.02,-0.01
C10,-0.09,0.61,-2.68,0.00,-0.03,0.01
C11,1.21,1.25,-2.26,0.01,0.03,-0.01
C12,1.86,0.78,-0.99,0.02,0.04,0.03
C13,2.47,0.44,-2.32,-0.03,-0.02,0.00
C14,-1.20,0.64,0.96,-0.01,-0.04,-0.02
C15,-0.54,0.14,2.07,0.04,0.01,0.05
H16,1.30,-1.63,4.97,-0.01,0.01,-0.01
H17,1.50,-0.22,3.90,-0.01,0.00,0.01
H18,-0.05,-0.50,4.73,0.00,0.00,0.00
H19,-0.44,-3.00,1.18,1.37,-6.47,0.44
H20,-1.60,-2.22,-0.79,0.00,-0.01,0.01
H21,-2.58,-0.41,-1.97,0.00,-0.01,-0.01
H22,-3.13,1.00,-1.03,0.01,0.00,0.00
H23,-0.22,0.70,-3.76,0.00,0.00,0.00
H24,-0.08,-0.45,-2.44,-0.01,0.02,-0.01
H25,1.29,2.30,-2.48,0.00,-0.03,0.02
H26,1.37,-0.02,-0.44,0.01,-0.01,0.00
H27,2.36,1.51,-0.37,-0.02,-0.03,-0.02
H28,3.39,0.94,-2.60,0.02,0.01,0.00
H29,2.40,-0.58,-2.66,0.00,0.01,0.00
H30,-1.41,1.70,0.90,-0.01,0.01,0.00
H31,-0.25,0.81,2.86,-0.01,0.00,-0.01

O=C[C@H](O)/C=C/C(=O)C(F)(F)F:

Energy above the relaxed shape: 1.39 eV

atom,x (Å),y (Å),z (Å),Fx (eV/Å),Fy (eV/Å),Fz (eV/Å)
O1,2.20,0.89,-2.83,-3.31,-4.24,2.08
C2,1.63,-0.17,-2.34,3.21,4.22,-1.77
C3,0.18,-0.26,-1.88,0.71,4.14,-2.38
O4,-0.48,1.01,-2.09,2.22,0.21,-0.85
C5,0.11,-0.64,-0.56,0.87,-4.10,6.05
C6,-0.39,-0.01,0.52,-1.87,3.79,-3.47
C7,-0.47,-0.55,1.83,1.35,-1.89,1.26
O8,-0.02,-1.64,2.14,-0.46,0.66,0.02
C9,-1.09,0.33,2.89,0.27,2.46,2.49
F10,-0.49,1.58,3.00,-0.12,-1.76,-0.64
F11,-1.01,-0.19,4.14,-0.42,0.15,-1.74
F12,-2.35,0.63,2.58,-0.19,-0.68,0.12
H13,2.30,-1.02,-2.20,-0.28,-0.36,0.06
H14,-0.28,-0.92,-2.52,-1.06,-2.07,-1.39
H15,0.28,1.52,-2.52,-1.46,-0.26,0.61
H16,0.55,-1.66,-0.20,-0.55,1.57,-1.25
H17,-0.92,1.00,0.28,1.10,-1.83,0.80